# Bond lengths and angles (computed, isolated molecules, atoms numbered as in the SMILES, hydrogens last)

## CCO[C@@H]1CCc2ccc(/C=C(/c3onnc3O)C(C)C)cc2C1

bond     length (Å)
C1-C2    1.510
C2-O3    1.414
O3-C4    1.419
C4-C5    1.526
C5-C6    1.522
C6-C7    1.508
C7:C8    1.397
C8:C9    1.384
C9:C10   1.400
C10-C11  1.470
C11=C12  1.351
C12-C13  1.457
C13:O14  1.350
O14:N15  1.400
N15:N16  1.269
N16:C17  1.356
C17-O18  1.345
C12-C19  1.513
C19-C20  1.530
C19-C21  1.530
C10:C22  1.394
C22:C23  1.395
C23-C24  1.511
C24-C4   1.516
C23:C7   1.397
C17:C13  1.367

angle       value (degrees)
C1-C2-O3    108.0
C2-O3-C4    113.8
O3-C4-C5    112.2
O3-C4-C24   106.7
C5-C4-C24   109.6
C4-C5-C6    109.9
C5-C6-C7    112.3
C6-C7-C8    119.9
C6-C7-C23   121.3
C8-C7-C23   118.8
C7-C8-C9    121.4
C8-C9-C10   120.4
C9-C10-C11  118.7
C9-C10-C22  118.0

## CCO[C@@H]1CCc2ccc(/C=C(\c3onnc3O)C(C)C)cc2C1

bond     length (Å)
C1-C2    1.509
C2-O3    1.415
O3-C4    1.414
C4-C5    1.521
C5-C6    1.524
C6-C7    1.508
C7:C8    1.396
C8:C9    1.387
C9:C10   1.401
C10-C11  1.473
C11=C12  1.347
C12-C13  1.461
C13:O14  1.350
O14:N15  1.413
N15:N16  1.261
N16:C17  1.366
C17-O18  1.338
C12-C19  1.515
C19-C20  1.527
C19-C21  1.530
C10:C22  1.395
C22:C23  1.394
C23-C24  1.508
C24-C4   1.516
C23:C7   1.399
C17:C13  1.366

angle       value (degrees)
C1-C2-O3    107.9
C2-O3-C4    114.0
O3-C4-C5    113.1
O3-C4-C24   106.4
C5-C4-C24   109.5
C4-C5-C6    109.6
C5-C6-C7    112.6
C6-C7-C8    119.9
C6-C7-C23   121.2
C8-C7-C23   118.9
C7-C8-C9    121.4
C8-C9-C10   120.2
C9-C10-C11  120.1
C9-C10-C22  118.2

## CCO[C@@H]1CCc2ccccc21

bond     length (Å)
C1-C2    1.509
C2-O3    1.414
O3-C4    1.423
C4-C5    1.527
C5-C6    1.538
C6-C7    1.507
C7:C8    1.388
C8:C9    1.394
C9:C10   1.393
C10:C11  1.394
C11:C12  1.388
C12-C4   1.512
C12:C7   1.395

angle        value (degrees)
C1-C2-O3     108.0
C2-O3-C4     113.6
O3-C4-C5     106.9
O3-C4-C12    111.9
C5-C4-C12    102.3
C4-C5-C6     104.8
C5-C6-C7     102.4
C6-C7-C8     129.3
C6-C7-C12    110.4
C8-C7-C12    120.3
C7-C8-C9     119.0
C8-C9-C10    120.7
C9-C10-C11   120.3
C10-C11-C12  118.9

## CCO[C@@H]1CN(C(C)(C)C)C[C@@H]2CCN[C@@H]21

bond     length (Å)
C1-C2    1.509
C2-O3    1.414
O3-C4    1.418
C4-C5    1.522
C5-N6    1.461
N6-C7    1.483
C7-C8    1.529
C7-C9    1.529
C7-C10   1.532
N6-C11   1.459
C11-C12  1.527
C12-C13  1.542
C13-C14  1.544
C14-N15  1.463
N15-C16  1.457
C16-C4   1.511
C16-C12  1.527

angle      value (degrees)
C1-C2-O3   108.1
C2-O3-C4   113.9
O3-C4-C5   112.6
O3-C4-C16  106.9
C5-C4-C16  111.5
C4-C5-N6   108.7
C5-N6-C7   114.0
C5-N6-C11  107.9
C7-N6-C11  115.0
N6-C7-C8   108.6
N6-C7-C9   109.2
N6-C7-C10  113.0
C8-C7-C9   107.1
C8-C7-C10  109.5

## CCO[C@@H]1CN[C@@H](C(=O)[C@@H](C)CC(C)C)C1

bond     length (Å)
C1-C2    1.509
C2-O3    1.414
O3-C4    1.418
C4-C5    1.543
C5-N6    1.467
N6-C7    1.460
C7-C8    1.519
C8=O9    1.213
C8-C10   1.513
C10-C11  1.519
C10-C12  1.537
C12-C13  1.529
C13-C14  1.523
C13-C15  1.524
C7-C16   1.538
C16-C4   1.530

angle       value (degrees)
C1-C2-O3    108.1
C2-O3-C4    113.3
O3-C4-C5    107.4
O3-C4-C16   112.2
C5-C4-C16   103.9
C4-C5-N6    108.2
C5-N6-C7    105.5
N6-C7-C8    109.9
N6-C7-C16   104.6
C8-C7-C16   112.5
C7-C8-O9    119.4
C7-C8-C10   117.8
O9-C8-C10   122.7
C8-C10-C11  111.4